Reaction enthalpies from bond strengths (computed, isolated molecules, 298.15 K, bond dissociation enthalpies in kcal/mol, ±0.5 kcal/mol)

NCCO[N+](=O)[O-] + hydrogen chloride (Cl) -> NCl + ethyl nitrate (CCO[N+](=O)[O-])
Broken: N-C in NCCO[N+](=O)[O-] 87.0, Cl-H in hydrogen chloride (Cl) 103.0
Formed: N-Cl in NCl 61.3, C-H in ethyl nitrate (CCO[N+](=O)[O-]) 103.0
ΔH = 190.0 - 164.3 = 25.7 kcal/mol

COC(=O)C(N)S(C)(=O)=O + water (O) -> CS(=O)(=O)C(N)O + methyl formate (COC=O)
Broken: C-C in COC(=O)C(N)S(C)(=O)=O 81.2, O-H in water (O) 118.6
Formed: C-O in CS(=O)(=O)C(N)O 89.5, C-H in methyl formate (COC=O) 99.4
ΔH = 199.8 - 188.9 = 10.9 kcal/mol